## Vibrations, calculated (isolated molecules, harmonic)

### N#CC/C=C/c1cccc(Br)c1, C10H8BrN

Vibrational wavenumbers, cm⁻¹: 15, 70, 77, 114, 157, 179, 253, 277, 309, 342, 357, 426, 436, 546, 559, 661, 689, 710, 773, 818, 871, 895, 923, 927, 967, 992, 1000, 1012, 1043, 1098, 1116, 1186, 1234, 1241, 1275, 1317, 1336, 1352, 1377, 1460, 1473, 1509, 1613, 1640, 1712, 2302, 3049, 3084, 3154, 3174, 3184, 3201, 3206, 3218
Zero-point energy: 394 kJ/mol
Entropy at 298.15 K (vibrations below 60 cm^-1 counted as 60): 451.7 J/(mol K)
Rotational constants (GHz): 1.585, 0.257, 0.222

### C#CCNCN(C)C, C6H12N2

Vibrational wavenumbers, cm⁻¹: 44, 73, 131, 167, 246, 254, 302, 319, 346, 407, 423, 537, 582, 638, 662, 761, 866, 930, 950, 997, 1070, 1071, 1115, 1127, 1167, 1196, 1246, 1278, 1320, 1343, 1364, 1427, 1438, 1466, 1482, 1493, 1498, 1499, 1512, 1522, 1522, 2162, 2934, 2936, 2943, 3003, 3070, 3077, 3087, 3117, 3125, 3148, 3461, 3548
Zero-point energy: 463 kJ/mol
Entropy at 298.15 K (vibrations below 60 cm^-1 counted as 60): 397.7 J/(mol K)
Rotational constants (GHz): 3.868, 1.126, 0.972

### OCC[C@H]1CC[C@H]1c1ccc(C(F)(F)F)cc1, C13H15F3O

Vibrational wavenumbers, cm⁻¹: 11, 31, 41, 55, 106, 114, 134, 167, 206, 220, 227, 259, 264, 368, 388, 394, 410, 439, 443, 501, 526, 585, 593, 634, 644, 680, 740, 764, 783, 795, 856, 858, 868, 905, 930, 948, 976, 982, 993, 996, 1020, 1037, 1068, 1091, 1103, 1123, 1130, 1140, 1173, 1189, 1203, 1205, 1220, 1239, 1250, 1260, 1268, 1278, 1291, 1313, 1329, 1342, 1358, 1360, 1374, 1412, 1441, 1454, 1478, 1487, 1508, 1528, 1560, 1625, 1667, 3006, 3029, 3040, 3049, 3061, 3066, 3082, 3101, 3113, 3128, 3175, 3188, 3208, 3210, 3863
Zero-point energy: 680 kJ/mol
Entropy at 298.15 K (vibrations below 60 cm^-1 counted as 60): 532.1 J/(mol K)
Rotational constants (GHz): 0.937, 0.204, 0.183

### CC(C)(C)C[C@H](N=O)c1cccs1, C10H15NOS

Vibrational wavenumbers, cm⁻¹: 9, 48, 56, 71, 113, 167, 197, 241, 267, 285, 288, 308, 328, 350, 375, 408, 451, 478, 506, 560, 607, 652, 695, 713, 755, 764, 837, 867, 900, 913, 922, 946, 953, 961, 966, 1031, 1058, 1065, 1098, 1101, 1169, 1218, 1237, 1261, 1281, 1291, 1312, 1360, 1376, 1403, 1406, 1410, 1433, 1476, 1482, 1486, 1492, 1494, 1513, 1516, 1525, 1571, 1595, 3016, 3023, 3026, 3031, 3061, 3078, 3099, 3100, 3102, 3105, 3107, 3121, 3208, 3226, 3255
Zero-point energy: 611 kJ/mol
Entropy at 298.15 K (vibrations below 60 cm^-1 counted as 60): 492.0 J/(mol K)
Rotational constants (GHz): 0.926, 0.536, 0.427

### N#Cc1cc([N+](=O)[O-])no1, C4HN3O3

Vibrational wavenumbers, cm⁻¹: 50, 111, 126, 242, 251, 385, 458, 496, 565, 611, 618, 675, 771, 834, 850, 975, 1003, 1047, 1115, 1254, 1361, 1455, 1500, 1612, 1629, 2299, 3305
Zero-point energy: 153 kJ/mol
Entropy at 298.15 K (vibrations below 60 cm^-1 counted as 60): 374.2 J/(mol K)
Rotational constants (GHz): 4.639, 0.769, 0.660